# Effects of one substituent, computed (gas phase, 298.15 K, ±0.6 kcal/mol)

## Bond dissociation enthalpy

| substituent | molecule | product | bond dissociation enthalpy (kcal/mol) |
| --- | --- | --- | --- |
| nitro | O=[N+]([O-])C1CN(c2ccccc2)CCO1 | O=[N+]([O-])C1[CH]N(c2ccccc2)CCO1 + [H] | 89.4 |
| acetoxy | CC(=O)OC1CN(c2ccccc2)CCO1 | CC(=O)OC1[CH]N(c2ccccc2)CCO1 + [H] | 89.8 |
| mercapto | SC1CN(c2ccccc2)CCO1 | SC1[CH]N(c2ccccc2)CCO1 + [H] | 90.1 |
| carboxy | O=C(O)C1CN(c2ccccc2)CCO1 | O=C(O)C1[CH]N(c2ccccc2)CCO1 + [H] | 91.6 |
| methyl | CC1CN(c2ccccc2)CCO1 | CC1[CH]N(c2ccccc2)CCO1 + [H] | 94.1 |

| substituent | molecule | product | bond dissociation enthalpy (kcal/mol) |
| --- | --- | --- | --- |
| carbamoyl | CC(CCO)C(N)=O | C[CH]C(N)=O + [CH2]CO | 84.6 |
| cyclopropyl | CC(CCO)C1CC1 | C[CH]C1CC1 + [CH2]CO | 86.6 |
| methyl | CC(C)CCO | C[CH]C + [CH2]CO | 87.3 |
| methylsulfonyloxy | CC(CCO)OS(C)(=O)=O | C[CH]OS(C)(=O)=O + [CH2]CO | 93.4 |
| sulfooxy | CC(CCO)OS(=O)(=O)O | C[CH]OS(=O)(=O)O + [CH2]CO | 96.1 |

## Deprotonation enthalpy

| substituent | molecule | product | deprotonation enthalpy (kcal/mol) |
| --- | --- | --- | --- |
| nitro | NC(=O)c1cccc(NC[N+](=O)[O-])c1 | NC(=O)c1cccc(N[CH-][N+](=O)[O-])c1 | 344.0 |
| methylsulfonyl | CS(=O)(=O)CNc1cccc(C(N)=O)c1 | CS(=O)(=O)[CH-]Nc1cccc(C(N)=O)c1 | 354.6 |
| cyano | N#CCNc1cccc(C(N)=O)c1 | N#C[CH-]Nc1cccc(C(N)=O)c1 | 355.0 |
| methoxycarbonyl | COC(=O)CNc1cccc(C(N)=O)c1 | COC(=O)[CH-]Nc1cccc(C(N)=O)c1 | 358.3 |
| carbamoyl | NC(=O)CNc1cccc(C(N)=O)c1 | NC(=O)[CH-]Nc1cccc(C(N)=O)c1 | 361.0 |